# Electron affinities of radicals, calculated (isolated molecules, 298.15 K, ±2 kJ/mol)

| radical | anion | electron affinity (kJ/mol) |
| --- | --- | --- |
| CC(C)C1C[C](N(C)C)C(=O)O1 | CC(C)C1C[C-](N(C)C)C(=O)O1 | 116.5 |
| CC(C)[C]1CC(N(C)C)OC1=O | CC(C)[C-]1CC(N(C)C)OC1=O | 162.2 |
| CC(C)[C]1CC(N)OC1=O | CC(C)[C-]1CC(N)OC1=O | 164.3 |
| CC(C)C1C[C](O)C(=O)O1 | CC(C)C1C[C-](O)C(=O)O1 | 123.6 |
| CC(C)C1CC([O])C(=O)O1 | CC(C)C1CC([O-])C(=O)O1 | 256.2 |
| CC(C)C1C[C](S(C)(=O)=O)C(=O)O1 | CC(C)C1C[C-](S(C)(=O)=O)C(=O)O1 | 289.8 |
| [CH2]S(=O)(=O)C1CC(C(C)C)OC1=O | [CH2-]S(=O)(=O)C1CC(C(C)C)OC1=O | 253.1 |
| CC(C)[C]1CC([N+](=O)[O-])OC1=O | CC(C)[C-]1CC([N+](=O)[O-])OC1=O | 219.8 |
| CC(C)C1C[C](c2ccccc2)C(=O)O1 | CC(C)C1C[C-](c2ccccc2)C(=O)O1 | 198.3 |
| CC(C)[C]1CC(c2ccccc2)OC1=O | CC(C)[C-]1CC(c2ccccc2)OC1=O | 172.7 |